## Isomers (computed, isolated molecules, 298.15 K)

### C5H7ClN2O (±0.19 kcal/mol)

| isomer | relative enthalpy (kcal/mol) |
| --- | --- |
| CC(=O)N/N=C/C=C\Cl | 0.0 |
| CC(=O)N/N=C/C=C/Cl | 0.6 |
| CC(=O)N/N=C\C=C/Cl | 3.0 |
| CC(=O)N/N=C\C=C\Cl | 3.0 |

### C7H13FO2Si (±0.5 kcal/mol)

| isomer | relative enthalpy (kcal/mol) |
| --- | --- |
| C[Si](C)(C)CC(=O)/C=C(\O)F | 0.0 |
| C[Si](C)(C)C(=O)CCC(=O)F | 3.0 |
| C[Si](C)(C)[C@H]1COC(=O)[C@H]1F | 5.5 |
| C[Si](C)(C)COC(=O)/C=C/F | 19.4 |
| C[Si](C)(C)C(=O)/C=C/[C@H](O)F | 26.7 |

### C11H16O3 (±0.2 kcal/mol)

| isomer | relative enthalpy (kcal/mol) |
| --- | --- |
| C=C[C@H](C[C@@H](C=C)[C@H]1CO1)OC(C)=O | 0.0 |
| C=C[C@@H](C[C@@H](C=C)OC(C)=O)[C@H]1CO1 | 0.1 |
| C=C[C@@H](C[C@@H](C=C)OC(C)=O)[C@@H]1CO1 | 0.2 |
| C=C[C@H](C[C@@H](C=C)[C@@H]1CO1)OC(C)=O | 0.6 |

### C13H24N2O2S2 (±0.8 kcal/mol)

| isomer | relative enthalpy (kcal/mol) |
| --- | --- |
| CN(C)[C@H]1CS[C@@H](CS[C@H]2CCCC[C@H]2C(=O)O)N1 | 0.0 |
| CS(=O)(=O)[C@H]1C[C@H](S)[C@@H]2NCN[C@@H]3CCCC[C@]32C1 | 5.9 |
| CCC[C@H](C)[C@H]1CCC[C@](S)(/C(=N/O)NC(C)=O)S1 | 25.1 |
| CN([C@H]1CCN[C@@H](CO)C1)[C@H]1CCS[C@H]2[C@@H]1S[C@@H]2O | 34.6 |

### C12H15F3N2O (±0.8 kcal/mol)

| isomer | relative enthalpy (kcal/mol) |
| --- | --- |
| CC(=O)Nc1cc(C(C)(C)C)nc(C(F)(F)F)c1 | 0.0 |
| CN(C)CN(C=O)Cc1ccc(C(F)(F)F)cc1 | 24.8 |
| CN(C)COC(=N)Cc1ccc(C(F)(F)F)cc1 | 31.0 |
| CO/C(Cc1ccc(C(F)(F)F)cc1)=N/CCN | 32.1 |
| C#Cc1coc(C(N)(F)F)c1CNC(C)(C)CF | 76.8 |

### C5H10BN2O2P (±0.5 kcal/mol)

| isomer | relative enthalpy (kcal/mol) |
| --- | --- |
| CP(C)c1cn(B(O)O)cn1 | 0.0 |
| CP(C)OB(O)c1ncc[nH]1 | 3.0 |
| CP(C)c1cnc(B(O)O)[nH]1 | 7.9 |

### C17H22N2O2 (±0.3 kcal/mol)

| isomer | relative enthalpy (kcal/mol) |
| --- | --- |
| COc1cc([C@H](O)[C@@H]2CC[C@H]3CCC[C@H]32)c2c[nH]nc2c1 | 0.0 |
| COc1cc([C@H](O)[C@H]2CC[C@H]3CCC[C@H]32)c2c[nH]nc2c1 | 3.0 |
| COc1cc([C@H](O)[C@H]2CC[C@H]3CCC[C@@H]32)c2c[nH]nc2c1 | 7.8 |
| COc1cc([C@H](O)[C@H]2CC[C@@H]3CCC[C@H]32)c2c[nH]nc2c1 | 11.2 |

### C8H8N6O4 (±0.8 kcal/mol)

| isomer | relative enthalpy (kcal/mol) |
| --- | --- |
| C/C(=N/c1nc(C(=O)O)nn1CO)c1conn1 | 0.0 |
| CN(CNC(=O)c1ncno1)C(=O)c1conn1 | 15.0 |
| Cc1nn[nH]c1O[C@H]1Cc2onnc2N1C(=O)O | 25.1 |
| O=C(Cc1nnon1)[C@H]1CCOc2nnoc2N1 | 73.9 |